# Calculated proton affinities (gas phase, 298.15 K, machine-learned potential, ±0.02 eV)

## O=C(Nc1ccnnc1)Nc1cccc2ccccc12

ion formed	atom	proton affinity (eV)
O=C(Nc1cc[nH+]nc1)Nc1cccc2ccccc12	N	10.171
O=C(Nc1ccn[nH+]c1)Nc1cccc2ccccc12	N	10.030
[OH+]=C(Nc1ccnnc1)Nc1cccc2ccccc12	O	9.102

## CC(CO)N=[N+]=[N-]

ion formed	atom	proton affinity (eV)
CC(C[OH2+])N=[N+]=[N-]	O	8.253

## CC(=O)CC=NC(C)=O

ion formed	atom	proton affinity (eV)
CC(=O)CC=[NH+]C(C)=O	N	9.573
CC(=O)CC=NC(C)=[OH+]	O	9.257